Calculated proton affinities (gas phase, 298.15 K, machine-learned potential, ±0.5 kcal/mol)

**O=C=C(CC(=O)O)CC(F)F**

ion formed	atom	proton affinity (kcal/mol)
O=C=C(CC(O)=[OH+])CC(F)F	O	197.6
O=C=C(CC(=O)[OH2+])CC(F)F	O	179.4

**O=C=C(CC(=O)O)OC(F)(F)F**

ion formed	atom	proton affinity (kcal/mol)
O=C=C(CC(O)=[OH+])OC(F)(F)F	O	188.3

**O=C=C(CC(F)(F)F)C(F)F**

ion formed	atom	proton affinity (kcal/mol)
[OH+]=C=C(CC(F)(F)F)C(F)F	O	150.8